# Bond dissociation enthalpies of COC=CC(C=O)C(F)F (calculated, isolated molecules, 298.15 K, ±0.5 kcal/mol)

| bond | radicals formed | bond dissociation enthalpy (kcal/mol) |
| --- | --- | --- |
| C-O | methyl radical, [CH3] + [O]C=CC(C=O)C(F)F | 61.8 |
| C-O | methoxy radical, C[O] + [CH]=CC(C=O)C(F)F | 101.8 |
| C-C | [CH]=COC + O=C[CH]C(F)F | 95.6 |
| C-C | COC=C[CH]C(F)F + formyl radical, [CH]=O | 66.9 |
| C-C | COC=C[CH]C=O + F[CH]F | 71.0 |
| C-F | COC=CC([CH]F)C=O + fluorine atom, [F] | 120.7 |
| C-H | [CH2]OC=CC(C=O)C(F)F + hydrogen atom, [H] | 99.0 |
| C-H | CO[C]=CC(C=O)C(F)F + hydrogen atom, [H] | 110.1 |
| C-H | COC=[C]C(C=O)C(F)F + hydrogen atom, [H] | 111.0 |
| C-H | COC=C[C](C=O)C(F)F + hydrogen atom, [H] | 79.2 |
| C-H | COC=CC([C]=O)C(F)F + hydrogen atom, [H] | 90.1 |
| C-H | COC=CC(C=O)[C](F)F + hydrogen atom, [H] | 102.6 |